# Geometry and vibrations of O=C(COc1ccccc1)CC(F)(F)F, C10H9F3O2 (calculated, isolated molecules, Å, at the energy minimum)

24
O=C(COc1ccccc1)CC(F)(F)F
H 3.5433 0.9853 -0.0030
H -2.0762 0.6970 -1.8157
H -0.2216 -2.7379 -0.9163
O -1.0258 0.9530 -0.1335
C -1.0381 0.6059 -1.4981
H -0.4272 1.2763 -2.1035
C 0.1705 1.4182 1.8153
H -0.5745 -1.4742 0.2934
C 1.4143 0.9379 -0.2016
C -0.8295 -1.8670 -0.6884
C 1.3575 1.5828 2.5086
H 1.4625 0.6897 -1.2511
C -2.2702 -2.3108 -0.6376
C 2.5825 1.4296 1.8602
O -0.1066 -1.1222 -2.8329
F -2.4475 -3.2424 0.3022
F -3.0983 -1.2970 -0.3575
C 2.6016 1.1084 0.5127
H -0.7887 1.5350 2.2986
C -0.5964 -0.8261 -1.7704
C 0.1999 1.0987 0.4578
H 1.3285 1.8310 3.5599
F -2.6670 -2.8323 -1.8016
H 3.5070 1.5609 2.4024

Frequencies (harmonic, cm-1): 28, 29, 44, 58, 88, 133, 186, 261, 275, 331, 363, 399, 420, 459, 516, 522, 540, 552, 563, 603, 632, 683, 706, 767, 787, 811, 838, 865, 906, 952, 982, 1001, 1014, 1026, 1046, 1094, 1104, 1111, 1172, 1191, 1199, 1224, 1265, 1288, 1292, 1324, 1335, 1362, 1372, 1384, 1466, 1484, 1494, 1534, 1639, 1652, 1783, 3060, 3096, 3118, 3165, 3188, 3194, 3206, 3212, 3217
Zero-point energy: 111.0 kcal/mol
Entropy at 298.15 K (vibrations below 60 cm^-1 counted as 60): 484.8 J/(mol K)
Rotational constants (GHz): 1.148, 0.338, 0.307